Bond lengths and angles (computed, isolated molecules, atoms numbered as in the SMILES, hydrogens last)

CP(C)c1cccc(CN[C@H]2CC[C@@H]([N+](=O)[O-])C[C@]2(N)CCO)c1

bond	length (Å)
C1-P2	1.838
P2-C3	1.840
P2-C4	1.834
C4:C5	1.394
C5:C6	1.394
C6:C7	1.387
C7:C8	1.398
C8-C9	1.509
C9-N10	1.465
N10-C11	1.468
C11-C12	1.534
C12-C13	1.527
C13-C14	1.520
C14-N15	1.504
N15=O16	1.221
N15-O17	1.222
C14-C18	1.522
C18-C19	1.532
C19-N20	1.467
C19-C21	1.536
C21-C22	1.524
C22-O23	1.411
C8:C24	1.390
C24:C4	1.399
C19-C11	1.552
C1-H25	1.089
C1-H26	1.091
C1-H27	1.090
C3-H28	1.089
C3-H29	1.091
C3-H30	1.090
C5-H31	1.082
C6-H32	1.081
C7-H33	1.084
C9-H34	1.091
C9-H35	1.091
N10-H36	1.012
C11-H37	1.095
C12-H38	1.091
C12-H39	1.090
C13-H40	1.090
C13-H41	1.092
C14-H42	1.087
C18-H43	1.090
C18-H44	1.092
N20-H45	1.015
N20-H46	1.015
C21-H47	1.091
C21-H48	1.095
C22-H49	1.097
C22-H50	1.090
O23-H51	0.968
C24-H52	1.085

angle	value (degrees)
C1-P2-C3	98.9
C1-P2-C4	100.6
C3-P2-C4	99.9
P2-C4-C5	118.3
P2-C4-C24	123.2
C5-C4-C24	118.5
C4-C5-C6	120.6
C5-C6-C7	120.0
C6-C7-C8	120.5
C7-C8-C9	120.1
C7-C8-C24	118.8
C9-C8-C24	121.0
C8-C9-N10	114.5
C9-N10-C11	114.9

COC(=O)[C@H]1NCC[C@@H](F)[C@@H]1C(=O)Nc1cccc(N(C)CF)c1

bond	length (Å)
C1-O2	1.434
O2-C3	1.334
C3=O4	1.205
C3-C5	1.517
C5-N6	1.458
N6-C7	1.455
C7-C8	1.521
C8-C9	1.510
C9-F10	1.398
C9-C11	1.525
C11-C12	1.524
C12=O13	1.218
C12-N14	1.362
N14-C15	1.407
C15:C16	1.392
C16:C17	1.391
C17:C18	1.386
C18:C19	1.401
C19-N20	1.399
N20-C21	1.450
N20-C22	1.399
C22-F23	1.409
C19:C24	1.395
C11-C5	1.526
C24:C15	1.396
C1-H25	1.083
C1-H26	1.086
C1-H27	1.086
C5-H28	1.099
N6-H29	1.012
C7-H30	1.088
C7-H31	1.101
C8-H32	1.090
C8-H33	1.091
C9-H34	1.093
C11-H35	1.092
N14-H36	1.006
C16-H37	1.075
C17-H38	1.081
C18-H39	1.079
C21-H40	1.092
C21-H41	1.090
C21-H42	1.086
C22-H43	1.086
C22-H44	1.086
C24-H45	1.081

angle	value (degrees)
C1-O2-C3	114.6
O2-C3-O4	124.1
O2-C3-C5	113.7
O4-C3-C5	122.2
C3-C5-N6	106.6
C3-C5-C11	114.4
N6-C5-C11	109.9
C5-N6-C7	111.3
N6-C7-C8	108.5
C7-C8-C9	109.6
C8-C9-F10	109.0
C8-C9-C11	112.5
F10-C9-C11	108.2
C9-C11-C12	109.4

COC(=O)COCN(C)C

bond	length (Å)
C1-O2	1.433
O2-C3	1.342
C3=O4	1.202
C3-C5	1.519
C5-O6	1.390
O6-C7	1.439
C7-N8	1.415
N8-C9	1.453
N8-C10	1.455
C1-H11	1.087
C1-H12	1.087
C1-H13	1.083
C5-H14	1.089
C5-H15	1.097
C7-H16	1.095
C7-H17	1.091
C9-H18	1.089
C9-H19	1.089
C9-H20	1.096
C10-H21	1.089
C10-H22	1.095
C10-H23	1.088

angle	value (degrees)
C1-O2-C3	114.4
O2-C3-O4	124.2
O2-C3-C5	109.9
O4-C3-C5	126.0
C3-C5-O6	113.2
C5-O6-C7	112.8
O6-C7-N8	111.1
C7-N8-C9	113.3
C7-N8-C10	112.8
C9-N8-C10	111.9

CC(=O)[C@]12CC[C@H]1C[C@@H](CN)C2

bond	length (Å)
C1-C2	1.509
C2=O3	1.214
C2-C4	1.504
C4-C5	1.547
C5-C6	1.548
C6-C7	1.552
C7-C8	1.533
C8-C9	1.538
C9-C10	1.515
C10-N11	1.463
C9-C12	1.530
C7-C4	1.549
C12-C4	1.539
C1-H13	1.086
C1-H14	1.090
C1-H15	1.091
C5-H16	1.090
C5-H17	1.089
C6-H18	1.089
C6-H19	1.087
C7-H20	1.088
C8-H21	1.094
C8-H22	1.089
C9-H23	1.095
C10-H24	1.097
C10-H25	1.093
N11-H26	1.011
N11-H27	1.012
C12-H28	1.095
C12-H29	1.089

angle	value (degrees)
C1-C2-O3	121.8
C1-C2-C4	116.6
O3-C2-C4	121.6
C2-C4-C5	118.3
C2-C4-C7	118.1
C2-C4-C12	110.0
C5-C4-C7	90.0
C5-C4-C12	115.4
C7-C4-C12	102.9
C4-C5-C6	88.2
C5-C6-C7	89.9
C6-C7-C8	118.9
C6-C7-C4	88.0
C8-C7-C4	108.0